# Calculated geometry and vibrations of CCC(=O)OCN, C4H9NO2 (gas phase, Å, at the energy minimum)

16
CCC(=O)OCN
C 0.98 -2.09 -1.55
C 0.73 -0.63 -1.25
C -0.01 -0.42 0.04
O -0.38 -1.30 0.78
O -0.21 0.88 0.29
C -0.92 1.17 1.53
N -1.08 2.56 1.71
H 1.51 -2.20 -2.50
H 0.04 -2.64 -1.61
H 1.58 -2.55 -0.77
H 1.66 -0.06 -1.19
H 0.14 -0.15 -2.04
H -1.89 0.68 1.49
H -0.34 0.74 2.35
H -1.62 2.98 0.96
H -0.19 3.04 1.76

Vibrational wavenumbers, cm⁻¹: 38, 75, 132, 157, 219, 294, 370, 382, 481, 583, 671, 808, 814, 909, 935, 949, 1028, 1114, 1117, 1193, 1231, 1261, 1291, 1389, 1390, 1425, 1433, 1473, 1503, 1511, 1520, 1680, 1788, 3057, 3057, 3094, 3095, 3135, 3141, 3153, 3538, 3628
Zero-point energy: 3.723 eV
Entropy at 298.15 K (vibrations below 60 cm^-1 counted as 60): 375.7 J/(mol K)
Rotational constants (GHz): 8.293, 1.269, 1.130